**Conformers of C=C[C@H](C)N/C=C\CC (computed, isolated molecules, atoms numbered as in the SMILES, hydrogens last, ±0.1 kcal/mol)**

conformer: shape, relative energy (kcal/mol)
1: C1-C2-C3-C4 -116°; C2-C3-N5-C6 -66°; C3-N5-C6-C7 -147°; C6-C7-C8-C9 -85°, 0.00
2: C1-C2-C3-C4 -117°; C2-C3-N5-C6 -69°; C3-N5-C6-C7 -149°; C6-C7-C8-C9 116°, 0.25
3: C1-C2-C3-C4 -1°; C2-C3-N5-C6 -166°; C3-N5-C6-C7 -143°; C6-C7-C8-C9 129°, 0.49
4: C1-C2-C3-C4 -121°; C2-C3-N5-C6 -61°; C3-N5-C6-C7 150°; C6-C7-C8-C9 -123°, 0.52
5: C1-C2-C3-C4 -122°; C2-C3-N5-C6 -63°; C3-N5-C6-C7 152°; C6-C7-C8-C9 -98°, 0.57